Calculated deprotonation enthalpies (isolated molecules, 298.15 K, machine-learned potential, ±0.5 kcal/mol)

C=CCC=CCOO:

ion formed	atom	deprotonation enthalpy (kcal/mol)
C=CCC=CCO[O-]	O	367.0

CC(=O)CC=CCOO:

ion formed	atom	deprotonation enthalpy (kcal/mol)
CC(=O)[CH-]C=CCOO	C	344.8
[CH2-]C(=O)CC=CCOO	C	351.0
CC(=O)CC=CCO[O-]	O	362.7

CC(C)(C)C=CCOO:

ion formed	atom	deprotonation enthalpy (kcal/mol)
CC(C)(C)C=CCO[O-]	O	368.7

CC(C)C=CCOO:

ion formed	atom	deprotonation enthalpy (kcal/mol)
CC(C)C=CCO[O-]	O	369.0

CCC=CCOO:

ion formed	atom	deprotonation enthalpy (kcal/mol)
CCC=CCO[O-]	O	369.4

COCC=CCOO:

ion formed	atom	deprotonation enthalpy (kcal/mol)
COCC=CCO[O-]	O	366.0